## Conformers, computed (gas phase, atoms numbered as in the SMILES, hydrogens last, ±0.004 eV)

### N#Cc1ccc2c(c1)N(CCO)[C@@H](C=O)[C@H]2/C=N\O

conformer: shape | ΔE (eV)
- 1: C7-N9-C10-C11 -73°; N9-C10-C11-O12 -63°; C10-C11-O12-H27 -42°; N9-C13-C14-O15 -94°; C13-C16-C17-N18 -79° | 0.000
- 2: C7-N9-C10-C11 -65°; N9-C10-C11-O12 -66°; C10-C11-O12-H27 180°; N9-C13-C14-O15 -1°; C13-C16-C17-N18 -96° | 0.001
- 3: C7-N9-C10-C11 -164°; N9-C10-C11-O12 57°; C10-C11-O12-H27 -33°; N9-C13-C14-O15 14°; C13-C16-C17-N18 -67° | 0.005
- 4: C7-N9-C10-C11 93°; N9-C10-C11-O12 -178°; C10-C11-O12-H27 -80°; N9-C13-C14-O15 -6°; C13-C16-C17-N18 -96° | 0.046
- 5: C7-N9-C10-C11 97°; N9-C10-C11-O12 67°; C10-C11-O12-H27 -176°; N9-C13-C14-O15 -144°; C13-C16-C17-N18 -140° | 0.066

### N#Cc1ccc2c(c1C(N)=O)C[C@@H](CN)CN2

- 1: C7-C8-C9-N10 127°; C8-C9-N10-H20 169°; C12-C13-C14-N15 -176°; C13-C14-N15-H27 -172° | 0.000
- 2: C7-C8-C9-N10 -126°; C8-C9-N10-H20 -17°; C12-C13-C14-N15 175°; C13-C14-N15-H27 161° | 0.030
- 3: C7-C8-C9-N10 128°; C8-C9-N10-H20 169°; C12-C13-C14-N15 63°; C13-C14-N15-H27 -76° | 0.033
- 4: C7-C8-C9-N10 127°; C8-C9-N10-H20 17°; C12-C13-C14-N15 -60°; C13-C14-N15-H27 63° | 0.042
- 5: C7-C8-C9-N10 127°; C8-C9-N10-H20 169°; C12-C13-C14-N15 -176°; C13-C14-N15-H27 -80° | 0.042

### N#Cc1ccc2c(c1NCc1cc[nH]c1)CCNC2

- 1: C7-C8-N9-C10 65°; C8-N9-C10-C11 43°; N9-C10-C11-C12 64° | 0.000
- 2: C7-C8-N9-C10 -140°; C8-N9-C10-C11 49°; N9-C10-C11-C12 63° | 0.015
- 3: C7-C8-N9-C10 63°; C8-N9-C10-C11 41°; N9-C10-C11-C12 57° | 0.015
- 4: C7-C8-N9-C10 60°; C8-N9-C10-C11 41°; N9-C10-C11-C12 -131° | 0.021
- 5: C7-C8-N9-C10 146°; C8-N9-C10-C11 -147°; N9-C10-C11-C12 69° | 0.043

### N#Cc1ccc2cnc3c(c2c1)CCCC3

conformer: shape; ΔE (eV)
- 1: differs in other angles; 0.000
- 2: differs in other angles; 0.169

### N#Cc1ccc2cnnc(Br)c2c1S(=O)(=O)c1ccc(F)c(O)n1

conformer: shape | ΔE (eV)
- 1: C12-C13-S14-O15 -145°; C13-S14-C17-C18 -143°; C20-C22-O23-H30 -175° | 0.000
- 2: C12-C13-S14-O15 -24°; C13-S14-C17-C18 -131°; C20-C22-O23-H30 -178° | 0.044
- 3: C12-C13-S14-O15 -110°; C13-S14-C17-C18 135°; C20-C22-O23-H30 0° | 0.101
- 4: C12-C13-S14-O15 -140°; C13-S14-C17-C18 149°; C20-C22-O23-H30 180° | 0.120

### N#Cc1ccc2cnsc2c1C(=O)N[C@@H]1NC[C@]1(O)C=O

- 1: C10-C11-C12-O13 6°; C11-C12-N14-C15 177°; C12-N14-C15-N16 -133°; C17-C18-O19-H30 -132°; C17-C18-C20-O21 134°; hydrogen bond N14-H···N1 2.27 Å; hydrogen bond O19-H···O21 2.03 Å | 0.000
- 2: C10-C11-C12-O13 0°; C11-C12-N14-C15 -178°; C12-N14-C15-N16 154°; C17-C18-O19-H30 161°; C17-C18-C20-O21 -46°; hydrogen bond N14-H···N1 2.25 Å; hydrogen bond O19-H···O13 2.18 Å | 0.129
- 3: C10-C11-C12-O13 2°; C11-C12-N14-C15 -174°; C12-N14-C15-N16 176°; C17-C18-O19-H30 47°; C17-C18-C20-O21 -32°; hydrogen bond N14-H···N1 2.24 Å | 0.203
- 4: C10-C11-C12-O13 -137°; C11-C12-N14-C15 -177°; C12-N14-C15-N16 159°; C17-C18-O19-H30 161°; C17-C18-C20-O21 -45° | 0.217